# Bonds broken and formed, calculated (gas phase, 298.15 K, bond dissociation enthalpies in kcal/mol, from a machine-learned potential, ±0.5 kcal/mol)

COCC(CC#N)N=O + methane (C) -> CC(CC#N)N=O + dimethyl ether (COC); broken C-C in COCC(CC#N)N=O 57.3, C-H in methane (C) 104.7; formed C-C in CC(CC#N)N=O 62.5, C-H in dimethyl ether (COC) 96.1; ΔH 162.0 - 158.6 = 3.4 kcal/mol

COCC(N=O)P(C)C + water (O) -> O=NO + COCCP(C)C; broken N-C in COCC(N=O)P(C)C 36.8, O-H in water (O) 118.6; formed N-O in O=NO 49.6, C-H in COCCP(C)C 96.4; ΔH 155.4 - 146.0 = 9.4 kcal/mol